Reaction enthalpies from bond strengths (computed, isolated molecules, 298.15 K, bond dissociation enthalpies in kJ/mol, ±1.9 kJ/mol):

C=CCCCl + BrBr → C=CC(Br)CCl + Br
Broken: C-H in C=CCCCl 360, Br-Br in BrBr 192
Formed: C-Br in C=CC(Br)CCl 238, H-Br in Br 365
ΔH = 552 - 603 = -51 kJ/mol

C=CCN(C)C + Cl → C=CCCl + CNC
Broken: C-N in C=CCN(C)C 272, Cl-H in Cl 431
Formed: C-Cl in C=CCCl 290, N-H in CNC 393
ΔH = 703 - 683 = 20 kJ/mol

C=CCOC(F)(F)F + F → C=CF + COC(F)(F)F
Broken: C-C in C=CCOC(F)(F)F 421, F-H in F 570
Formed: C-F in C=CF 519, C-H in COC(F)(F)F 422
ΔH = 991 - 941 = 50 kJ/mol

C=CCS(C)=O + BrBr → CS(=O)CC=CBr + Br
Broken: C-H in C=CCS(C)=O 464, Br-Br in BrBr 192
Formed: C-Br in CS(=O)CC=CBr 340, H-Br in Br 365
ΔH = 656 - 705 = -49 kJ/mol